Calculated positions (Å), relaxed molecules. Atoms in the order of the SMILES, hydrogens last

## Cc1ccc(CC(=O)OC(=O)CC#N)cc1

atom x y z
C1 1.130 -3.280 -0.893
C2 0.286 -2.124 -0.441
C3 0.011 -1.918 0.913
C4 -0.785 -0.859 1.329
C5 -1.328 0.030 0.400
C6 -2.124 1.222 0.869
C7 -1.320 2.163 1.741
O8 -1.707 2.708 2.723
O9 0.036 2.287 1.401
C10 0.377 2.357 0.085
O11 -0.306 2.854 -0.757
C12 1.737 1.728 -0.108
C13 2.173 1.759 -1.498
N14 2.533 1.754 -2.595
C15 -1.064 -0.177 -0.951
C16 -0.267 -1.239 -1.365
H17 0.505 -4.136 -1.150
H18 1.817 -3.595 -0.111
H19 1.710 -3.018 -1.776
H20 0.428 -2.594 1.649
H21 -0.974 -0.714 2.385
H22 -2.981 0.927 1.472
H23 -2.492 1.793 0.017
H24 2.459 2.235 0.532
H25 1.669 0.693 0.232
H26 -1.461 0.514 -1.684
H27 -0.063 -1.370 -2.419

## C=C[C@H](S/C=C\[SiH3])C1CC1

atom x y z
C1 -2.619 1.113 -0.758
C2 -1.787 0.934 0.267
C3 -0.308 0.801 0.124
S4 0.256 -0.861 0.651
C5 -0.615 -1.884 -0.467
C6 -0.212 -3.126 -0.782
Si7 1.368 -3.904 -0.191
C8 0.437 1.795 0.975
C9 0.716 3.154 0.403
C10 1.838 2.171 0.595
H11 -2.250 1.170 -1.774
H12 -3.684 1.214 -0.607
H13 -2.170 0.871 1.279
H14 -0.018 0.934 -0.921
H15 -1.536 -1.460 -0.852
H16 -0.871 -3.691 -1.433
H17 1.456 -3.896 1.284
H18 2.535 -3.177 -0.728
H19 1.412 -5.302 -0.662
H20 0.211 1.743 2.032
H21 0.378 3.344 -0.605
H22 0.663 4.003 1.068
H23 2.249 1.698 -0.285
H24 2.547 2.355 1.386

## C[C@H](Cc1ccncc1)OC(=O)CCl

atom x y z
C1 -0.779 -1.770 -0.889
C2 -0.031 -0.990 0.164
C3 0.621 0.283 -0.371
C4 -0.412 1.327 -0.681
C5 -0.813 1.612 -1.982
C6 -1.800 2.570 -2.194
N7 -2.405 3.243 -1.214
C8 -2.015 2.965 0.033
C9 -1.036 2.031 0.347
O10 1.005 -1.871 0.661
C11 1.493 -1.571 1.868
O12 1.092 -0.685 2.577
C13 2.621 -2.501 2.245
Cl14 4.048 -2.151 1.242
H15 -1.582 -1.158 -1.297
H16 -1.211 -2.673 -0.464
H17 -0.107 -2.050 -1.699
H18 -0.680 -0.737 1.001
H19 1.199 0.036 -1.262
H20 1.305 0.665 0.386
H21 -0.361 1.103 -2.822
H22 -2.119 2.807 -3.201
H23 -2.509 3.520 0.819
H24 -0.758 1.858 1.379
H25 2.344 -3.535 2.072
H26 2.887 -2.331 3.282